Enthalpies of isomers, computed (isolated molecules, 298.15 K):

**C9H14O4S (±1 kJ/mol)**

isomer: ΔH relative to the lowest isomer listed (kJ/mol)
COC(=O)[C@H]1C=CCC[C@@H]1S(C)(=O)=O: 0
COC(=O)[C@H]1C=CCC[C@H]1S(C)(=O)=O: 3

**C12H10F2N6 (±4 kJ/mol)**

Cc1nnc(CN2Cc3ccc(C#N)nc32)n1C(F)F: 0
CC(C)(C#CC(F)(F)c1cc2nn[nH]c2nn1)CC#N: 187

**C8H13BrO2 (±2 kJ/mol)**

CC(=O)O[C@H]1CCCC[C@@H]1Br: 0
C=C(C)[C@H](Br)CCC(=O)OC: 89